Computed reaction energies (gas phase, 298.15 K, ±0.03 eV)

reaction: type | ΔH (eV)
N#CN1CCCOC1 + chlorine, ClCl = N#CN1CCC(Cl)OC1 + hydrogen chloride, Cl: chlorination of a saturated carbon | -1.348
N#CN1CCCOC1 + chlorine, ClCl = N#CN1CCCOC1Cl + hydrogen chloride, Cl: chlorination of a saturated carbon | -1.383
N#CN1CCCOC1 + water, O = NC(=O)N1CCCOC1: addition of water to the C≡N bond | -1.292